**Calculated heats of reaction (gas phase, 298.15 K, machine-learned potential, ±3 kJ/mol)**

reaction	reaction enthalpy (kJ/mol)
CN(C)c1cc(CO)[nH]n1 + chlorine, ClCl -> CN(C)c1n[nH]c(CO)c1Cl + hydrogen chloride, Cl	-108.0
CN(C)c1cc(CO)[nH]n1 -> CN(C)c1cc(C=O)[nH]n1 + hydrogen, [H][H]	58.5
Cc1ccc2c(C#N)c[nH]c2c1 + methane, C -> hydrogen cyanide, C#N + Cc1ccc2c(C)c[nH]c2c1	47.7
Cc1ccc2c(C#N)c[nH]c2c1 + chlorine, ClCl -> Cc1cc(Cl)c2c(C#N)c[nH]c2c1 + hydrogen chloride, Cl	-116.4
COCC(=O)N=C[SiH3] + methane, C -> CCOC + O=CN=C[SiH3]	32.4
COCC(=O)N=C[SiH3] + chlorine, ClCl -> O=C(COCCl)N=C[SiH3] + hydrogen chloride, Cl	-132.9